**Electron affinities of radicals, computed (isolated molecules, 298.15 K, from a machine-learned potential, ±0.5 kcal/mol)**

radical,anion,electron affinity (kcal/mol)
CC(C)c1ncccc1C[NH],CC(C)c1ncccc1C[NH-],29.3